Calculated vibrations (isolated molecules, harmonic):

C[C@@H]1CC[C@H](OCC2NCCN2)[C@H](NO)C1, C11H23N3O2:

Vibrational wavenumbers, cm⁻¹: 36, 49, 67, 83, 112, 126, 159, 176, 207, 213, 237, 244, 290, 302, 314, 359, 415, 424, 441, 470, 515, 529, 604, 657, 681, 711, 746, 794, 818, 845, 853, 876, 899, 906, 931, 934, 938, 968, 982, 992, 1000, 1028, 1044, 1075, 1078, 1082, 1091, 1110, 1113, 1145, 1147, 1161, 1169, 1177, 1194, 1220, 1238, 1249, 1267, 1284, 1286, 1299, 1311, 1332, 1338, 1342, 1356, 1368, 1379, 1385, 1393, 1394, 1402, 1413, 1416, 1433, 1457, 1463, 1483, 1486, 1490, 1499, 1505, 1506, 1510, 1516, 1536, 1551, 2972, 2974, 2998, 3006, 3017, 3020, 3025, 3026, 3030, 3060, 3062, 3069, 3071, 3074, 3081, 3089, 3101, 3107, 3124, 3471, 3485, 3491, 3532
Zero-point energy: 9.640 eV
Entropy at 298.15 K (vibrations below 60 cm^-1 counted as 60): 526.1 J/(mol K)
Rotational constants (GHz): 1.036, 0.285, 0.262

NC[C@@H](O[C@@]12S[C@]1(B(O)O)CNC[C@H]2N)S(=O)(=O)Nc1cn[nH]n1, C9H18BN7O5S2:

Vibrational wavenumbers, cm⁻¹: 15, 26, 50, 63, 78, 85, 95, 110, 128, 134, 141, 159, 189, 201, 218, 230, 264, 271, 286, 296, 314, 321, 330, 338, 352, 379, 386, 403, 440, 445, 483, 502, 513, 535, 548, 552, 566, 606, 629, 657, 678, 691, 708, 713, 739, 758, 767, 830, 851, 860, 867, 875, 902, 914, 926, 937, 988, 989, 992, 994, 1010, 1027, 1038, 1050, 1056, 1072, 1107, 1134, 1147, 1157, 1164, 1176, 1183, 1193, 1204, 1212, 1244, 1254, 1291, 1300, 1323, 1332, 1350, 1351, 1360, 1378, 1387, 1392, 1411, 1415, 1424, 1431, 1453, 1484, 1492, 1499, 1500, 1503, 1547, 1591, 1645, 1664, 3038, 3047, 3057, 3060, 3071, 3093, 3104, 3113, 3152, 3292, 3472, 3500, 3540, 3564, 3586, 3588, 3685, 3852
Zero-point energy: 8.932 eV
Entropy at 298.15 K (vibrations below 60 cm^-1 counted as 60): 660.1 J/(mol K)
Rotational constants (GHz): 0.318, 0.185, 0.162

CC(=O)N[C@@H]1CC[C@@H]([S@@](C)=O)C1, C8H15NO2S:

Vibrational wavenumbers, cm⁻¹: 27, 48, 56, 68, 95, 132, 187, 199, 207, 248, 278, 328, 357, 394, 416, 452, 480, 568, 630, 632, 664, 702, 782, 840, 903, 912, 927, 942, 947, 968, 975, 1007, 1023, 1059, 1077, 1090, 1097, 1106, 1170, 1212, 1243, 1266, 1277, 1304, 1314, 1324, 1335, 1348, 1368, 1393, 1407, 1455, 1474, 1478, 1483, 1487, 1494, 1504, 1538, 1747, 3044, 3048, 3055, 3055, 3060, 3076, 3087, 3105, 3120, 3135, 3144, 3150, 3154, 3158, 3642
Zero-point energy: 6.229 eV
Entropy at 298.15 K (vibrations below 60 cm^-1 counted as 60): 489.0 J/(mol K)
Rotational constants (GHz): 1.836, 0.391, 0.385

CC(=O)N[C@@H]1CC[C@@H]([S@](C)=O)C1, C8H15NO2S:

Vibrational wavenumbers, cm⁻¹: 31, 42, 60, 71, 95, 130, 190, 201, 212, 230, 299, 334, 370, 390, 401, 454, 489, 582, 626, 638, 647, 703, 776, 851, 908, 915, 925, 941, 945, 967, 974, 1008, 1027, 1059, 1076, 1086, 1096, 1110, 1167, 1212, 1244, 1263, 1268, 1303, 1314, 1328, 1333, 1352, 1365, 1394, 1408, 1454, 1474, 1480, 1486, 1493, 1494, 1505, 1539, 1745, 3046, 3046, 3054, 3056, 3060, 3074, 3087, 3100, 3118, 3140, 3144, 3149, 3151, 3160, 3644
Zero-point energy: 6.231 eV
Entropy at 298.15 K (vibrations below 60 cm^-1 counted as 60): 488.0 J/(mol K)
Rotational constants (GHz): 1.690, 0.427, 0.387

CC(=O)N[C@@H]1CC[C@H]([S@@](C)=O)C1, C8H15NO2S:

Vibrational wavenumbers, cm⁻¹: 47, 61, 73, 91, 105, 166, 183, 202, 237, 248, 290, 326, 376, 408, 450, 474, 560, 584, 622, 678, 696, 706, 760, 846, 889, 913, 924, 942, 952, 969, 1003, 1012, 1021, 1052, 1062, 1080, 1095, 1122, 1154, 1210, 1232, 1271, 1279, 1303, 1317, 1332, 1337, 1349, 1356, 1388, 1411, 1455, 1474, 1478, 1482, 1492, 1496, 1506, 1581, 1733, 3045, 3047, 3051, 3056, 3062, 3072, 3104, 3118, 3120, 3133, 3137, 3151, 3153, 3160, 3505
Zero-point energy: 6.247 eV
Entropy at 298.15 K (vibrations below 60 cm^-1 counted as 60): 477.5 J/(mol K)
Rotational constants (GHz): 1.445, 0.534, 0.453